## Molecules in contact (computed, gas phase, best geometry found, against the relaxed molecules far apart, ±0.1 kcal/mol)

pair: binding energy (kcal/mol) | closest contact
S[C@@H]1C=C1Br with benzene, c1ccccc1: 4.6 | H···C 2.72 Å
FC[C@@H]1CN1 with chloroform, ClC(Cl)Cl: 6.4 | N···H 2.16 Å
acetate, CC(=O)[O-] with neopentane, CC(C)(C)C: 9.2 | O···H 2.30 Å